Conformers (calculated, gas phase, atoms numbered as in the SMILES, hydrogens last, ±0.004 eV):

C#C[C@@H](C=C)O/C=C\C(N)=O:

conformer  shape                                                                                        relative energy (eV)
1          C2-C3-C4-C5 -3°; C2-C3-O6-C7 -63°; C3-O6-C7-C8 -177°; C7-C8-C9-N10 -1°; C8-C9-N10-H19 -177°  0.000
2          C2-C3-C4-C5 117°; C2-C3-O6-C7 158°; C3-O6-C7-C8 166°; C7-C8-C9-N10 -2°; C8-C9-N10-H19 11°    0.031
3          C2-C3-C4-C5 132°; C2-C3-O6-C7 72°; C3-O6-C7-C8 -169°; C7-C8-C9-N10 3°; C8-C9-N10-H19 172°    0.036
4          C2-C3-C4-C5 132°; C2-C3-O6-C7 72°; C3-O6-C7-C8 -165°; C7-C8-C9-N10 0°; C8-C9-N10-H19 10°     0.036

C#C[C@@H](C=C)O/C=C/[C@@H]1CO1:

conformer  shape                                                                    relative energy (eV)
1          C2-C3-C4-C5 -5°; C2-C3-O6-C7 72°; C3-O6-C7-C8 -3°; C7-C8-C9-C10 72°      0.000
2          C2-C3-C4-C5 126°; C2-C3-O6-C7 72°; C3-O6-C7-C8 -3°; C7-C8-C9-C10 73°     0.014
3          C2-C3-C4-C5 -2°; C2-C3-O6-C7 -62°; C3-O6-C7-C8 -165°; C7-C8-C9-C10 72°   0.036
4          C2-C3-C4-C5 125°; C2-C3-O6-C7 74°; C3-O6-C7-C8 -4°; C7-C8-C9-C10 -36°    0.050
5          C2-C3-C4-C5 -123°; C2-C3-O6-C7 166°; C3-O6-C7-C8 175°; C7-C8-C9-C10 73°  0.066

C#C[C@@H](C=C)O/C=C/[C@H]1CO1:

conformer  shape                                                                    relative energy (eV)
1          C2-C3-C4-C5 125°; C2-C3-O6-C7 73°; C3-O6-C7-C8 -4°; C7-C8-C9-C10 156°    0.000
2          C2-C3-C4-C5 -6°; C2-C3-O6-C7 74°; C3-O6-C7-C8 -4°; C7-C8-C9-C10 -73°     0.023
3          C2-C3-C4-C5 -117°; C2-C3-O6-C7 73°; C3-O6-C7-C8 -3°; C7-C8-C9-C10 -73°   0.035
4          C2-C3-C4-C5 -6°; C2-C3-O6-C7 65°; C3-O6-C7-C8 169°; C7-C8-C9-C10 -72°    0.067
5          C2-C3-C4-C5 -117°; C2-C3-O6-C7 62°; C3-O6-C7-C8 165°; C7-C8-C9-C10 -71°  0.081